Enthalpies of homolysis (calculated, isolated molecules, 298.15 K, ±0.5 kcal/mol)

**CN=C(C)SC**

bond	radicals formed	enthalpy of homolysis (kcal/mol)
C-N	methyl radical ([CH3]) + CSC(C)=[N]	73.2
C-C	CN=[C]SC + methyl radical ([CH3])	87.0
C-S	C[C]=NC + C[S]	74.3
C-S	CN=C(C)[S] + methyl radical ([CH3])	73.9
C-H	[CH2]N=C(C)SC + hydrogen atom ([H])	86.5
C-H	[CH2]C(=NC)SC + hydrogen atom ([H])	93.8
C-H	[CH2]SC(C)=NC + hydrogen atom ([H])	95.1

**CN=C(C)[N+](=O)[O-]**

bond	radicals formed	enthalpy of homolysis (kcal/mol)
C-N	methyl radical ([CH3]) + CC(=[N])[N+](=O)[O-]	79.7
C-C	CN=[C][N+](=O)[O-] + methyl radical ([CH3])	95.2
C-H	[CH2]N=C(C)[N+](=O)[O-] + hydrogen atom ([H])	87.5
C-H	[CH2]C(=NC)[N+](=O)[O-] + hydrogen atom ([H])	93.0
C-N	C[C]=NC + O=[N+][O-]	56.2

**CN=C(C)c1ccc(C(F)(F)F)cc1**

bond	radicals formed	enthalpy of homolysis (kcal/mol)
C-N	methyl radical ([CH3]) + CC(=[N])c1ccc(C(F)(F)F)cc1	73.5
C-C	CN=[C]c1ccc(C(F)(F)F)cc1 + methyl radical ([CH3])	87.1
C-C	C[C]=NC + FC(F)(F)c1cc[c]cc1	100.8
C-C	CN=C(C)c1cc[c]cc1 + F[C](F)F	110.8
C-F	CN=C(C)c1ccc([C](F)F)cc1 + fluorine atom ([F])	117.9
C-H	[CH2]N=C(C)c1ccc(C(F)(F)F)cc1 + hydrogen atom ([H])	83.3
C-H	[CH2]C(=NC)c1ccc(C(F)(F)F)cc1 + hydrogen atom ([H])	91.7
C-H	CN=C(C)c1[c]cc(C(F)(F)F)cc1 + hydrogen atom ([H])	112.0
C-H	CN=C(C)c1c[c]c(C(F)(F)F)cc1 + hydrogen atom ([H])	114.2

**CN=C(C)c1ccc(Cl)cc1**

bond	radicals formed	enthalpy of homolysis (kcal/mol)
C-N	methyl radical ([CH3]) + CC(=[N])c1ccc(Cl)cc1	73.2
C-C	CN=[C]c1ccc(Cl)cc1 + methyl radical ([CH3])	86.8
C-C	C[C]=NC + Clc1cc[c]cc1	101.2
C-Cl	CN=C(C)c1cc[c]cc1 + chlorine atom ([Cl])	97.3
C-H	[CH2]N=C(C)c1ccc(Cl)cc1 + hydrogen atom ([H])	83.2
C-H	[CH2]C(=NC)c1ccc(Cl)cc1 + hydrogen atom ([H])	91.8
C-H	CN=C(C)c1[c]cc(Cl)cc1 + hydrogen atom ([H])	111.3
C-H	CN=C(C)c1c[c]c(Cl)cc1 + hydrogen atom ([H])	114.1

**CN=C(C)c1ccc(F)cc1**

bond	radicals formed	enthalpy of homolysis (kcal/mol)
C-N	methyl radical ([CH3]) + CC(=[N])c1ccc(F)cc1	73.0
C-C	CN=[C]c1ccc(F)cc1 + methyl radical ([CH3])	86.6
C-C	C[C]=NC + Fc1cc[c]cc1	101.3
C-F	CN=C(C)c1cc[c]cc1 + fluorine atom ([F])	126.9
C-H	[CH2]N=C(C)c1ccc(F)cc1 + hydrogen atom ([H])	83.5
C-H	[CH2]C(=NC)c1ccc(F)cc1 + hydrogen atom ([H])	91.9
C-H	CN=C(C)c1[c]cc(F)cc1 + hydrogen atom ([H])	111.7
C-H	CN=C(C)c1c[c]c(F)cc1 + hydrogen atom ([H])	114.8

**CN=C(C)c1ccc(OC)cc1**

bond	radicals formed	enthalpy of homolysis (kcal/mol)
C-N	methyl radical ([CH3]) + COc1ccc(C(C)=[N])cc1	72.5
C-C	CN=[C]c1ccc(OC)cc1 + methyl radical ([CH3])	86.3
C-C	C[C]=NC + COc1cc[c]cc1	101.7
C-O	CN=C(C)c1cc[c]cc1 + methoxy radical (C[O])	102.3
C-O	CN=C(C)c1ccc([O])cc1 + methyl radical ([CH3])	63.3
C-H	[CH2]N=C(C)c1ccc(OC)cc1 + hydrogen atom ([H])	83.3
C-H	[CH2]C(=NC)c1ccc(OC)cc1 + hydrogen atom ([H])	92.0
C-H	CN=C(C)c1[c]cc(OC)cc1 + hydrogen atom ([H])	110.8
C-H	CN=C(C)c1c[c]c(OC)cc1 + hydrogen atom ([H])	112.2
C-H	[CH2]Oc1ccc(C(C)=NC)cc1 + hydrogen atom ([H])	97.6

**CN=C(C)c1ccc([N+](=O)[O-])cc1**

bond	radicals formed	enthalpy of homolysis (kcal/mol)
C-N	methyl radical ([CH3]) + CC(=[N])c1ccc([N+](=O)[O-])cc1	73.9
C-C	CN=[C]c1ccc([N+](=O)[O-])cc1 + methyl radical ([CH3])	87.3
C-C	C[C]=NC + O=[N+]([O-])c1cc[c]cc1	101.1
C-H	[CH2]N=C(C)c1ccc([N+](=O)[O-])cc1 + hydrogen atom ([H])	82.8
C-H	[CH2]C(=NC)c1ccc([N+](=O)[O-])cc1 + hydrogen atom ([H])	91.7
C-H	CN=C(C)c1[c]cc([N+](=O)[O-])cc1 + hydrogen atom ([H])	114.8
C-H	CN=C(C)c1c[c]c([N+](=O)[O-])cc1 + hydrogen atom ([H])	115.2
C-N	CN=C(C)c1cc[c]cc1 + O=[N+][O-]	73.9

**CN=C(C)c1ccco1**

bond	radicals formed	enthalpy of homolysis (kcal/mol)
C-N	methyl radical ([CH3]) + CC(=[N])c1ccco1	74.0
C-C	CN=[C]c1ccco1 + methyl radical ([CH3])	88.5
C-C	C[C]=NC + [c]1ccco1	109.7
C-H	[CH2]N=C(C)c1ccco1 + hydrogen atom ([H])	80.6
C-H	[CH2]C(=NC)c1ccco1 + hydrogen atom ([H])	91.5
C-H	CN=C(C)c1[c]cco1 + hydrogen atom ([H])	118.4
C-H	CN=C(C)c1c[c]co1 + hydrogen atom ([H])	119.7
C-H	CN=C(C)c1cc[c]o1 + hydrogen atom ([H])	119.6